**Conformers (calculated, gas phase, atoms numbered as in the SMILES, hydrogens last, ±0.4 kJ/mol)**

C=C[C@@]1([C@@H](Cc2ccccc2)OCN)CCCNC[C@H]1NO

| conformer | shape | relative energy (kJ/mol) |
| --- | --- | --- |
| 1 | C1-C2-C3-C4 -16°; C2-C3-C4-C5 171°; C3-C4-C5-C6 -96°; C4-C5-C6-C7 125°; C3-C4-O12-C13 153°; hydrogen bond N21-H···O12 2.11 Å | 0.0 |
| 2 | C1-C2-C3-C4 -113°; C2-C3-C4-C5 61°; C3-C4-C5-C6 -175°; C4-C5-C6-C7 -93°; C3-C4-O12-C13 124° | 3.1 |
| 3 | C1-C2-C3-C4 16°; C2-C3-C4-C5 68°; C3-C4-C5-C6 -173°; C4-C5-C6-C7 82°; C3-C4-O12-C13 127° | 5.2 |
| 4 | C1-C2-C3-C4 -126°; C2-C3-C4-C5 54°; C3-C4-C5-C6 61°; C4-C5-C6-C7 -115°; C3-C4-O12-C13 142° | 5.7 |
| 5 | C1-C2-C3-C4 114°; C2-C3-C4-C5 164°; C3-C4-C5-C6 62°; C4-C5-C6-C7 65°; C3-C4-O12-C13 137°; hydrogen bond N21-H···O12 1.97 Å | 6.2 |

C=C[C@@]1([C@H](Cc2ccccc2)OCN)CCCNC[C@@H]1NO

| conformer | shape | relative energy (kJ/mol) |
| --- | --- | --- |
| 1 | C1-C2-C3-C4 94°; C2-C3-C4-C5 67°; C3-C4-C5-C6 -57°; C4-C5-C6-C7 119°; C3-C4-O12-C13 -123°; hydrogen bond N21-H···N18 2.17 Å | 0.0 |
| 2 | C1-C2-C3-C4 98°; C2-C3-C4-C5 55°; C3-C4-C5-C6 176°; C4-C5-C6-C7 119°; C3-C4-O12-C13 -133°; hydrogen bond O22-H···N18 1.97 Å | 1.3 |
| 3 | C1-C2-C3-C4 121°; C2-C3-C4-C5 -41°; C3-C4-C5-C6 93°; C4-C5-C6-C7 58°; C3-C4-O12-C13 -149° | 2.0 |
| 4 | C1-C2-C3-C4 113°; C2-C3-C4-C5 180°; C3-C4-C5-C6 176°; C4-C5-C6-C7 95°; C3-C4-O12-C13 -122° | 2.5 |
| 5 | C1-C2-C3-C4 124°; C2-C3-C4-C5 -175°; C3-C4-C5-C6 180°; C4-C5-C6-C7 92°; C3-C4-O12-C13 -126° | 7.4 |

C=C[C@@]1(C(F)(F)F)CCN[C@@H]1[C@@H]([C@H](O)C(=O)O)N(C)C

| conformer | shape | relative energy (kJ/mol) |
| --- | --- | --- |
| 1 | C1-C2-C3-C4 -14°; C2-C3-C4-F5 -55°; N10-C11-C12-C13 37°; C11-C12-C13-O14 176°; C12-C13-O14-H32 -129°; hydrogen bond O14-H···O16 1.98 Å; hydrogen bond O17-H···N10 1.71 Å | 0.0 |
| 2 | C1-C2-C3-C4 -142°; C2-C3-C4-F5 69°; N10-C11-C12-C13 38°; C11-C12-C13-O14 31°; C12-C13-O14-H32 -62°; hydrogen bond O14-H···N10 1.97 Å | 2.9 |
| 3 | C1-C2-C3-C4 -127°; C2-C3-C4-F5 -60°; N10-C11-C12-C13 47°; C11-C12-C13-O14 50°; C12-C13-O14-H32 -136°; hydrogen bond O14-H···O16 2.04 Å | 7.0 |
| 4 | C1-C2-C3-C4 -110°; C2-C3-C4-F5 -171°; N10-C11-C12-C13 44°; C11-C12-C13-O14 43°; C12-C13-O14-H32 -162° | 12.6 |

C=C[C@@]1(C(F)(F)F)CCN[C@H]1[C@@H]([C@@H](O)C(=O)O)N(C)C

| conformer | shape | relative energy (kJ/mol) |
| --- | --- | --- |
| 1 | C1-C2-C3-C4 -133°; C2-C3-C4-F5 -56°; N10-C11-C12-C13 -75°; C11-C12-C13-O14 53°; C12-C13-O14-H32 -21°; hydrogen bond O14-H···N10 1.86 Å; hydrogen bond O17-H···O14 1.88 Å | 0.0 |
| 2 | C1-C2-C3-C4 2°; C2-C3-C4-F5 -63°; N10-C11-C12-C13 -177°; C11-C12-C13-O14 58°; C12-C13-O14-H32 123°; hydrogen bond O14-H···O16 2.03 Å | 10.3 |
| 3 | C1-C2-C3-C4 2°; C2-C3-C4-F5 -62°; N10-C11-C12-C13 180°; C11-C12-C13-O14 59°; C12-C13-O14-H32 118°; hydrogen bond O14-H···O16 2.07 Å | 13.7 |
| 4 | C1-C2-C3-C4 3°; C2-C3-C4-F5 56°; N10-C11-C12-C13 -82°; C11-C12-C13-O14 56°; C12-C13-O14-H32 -26°; hydrogen bond O14-H···N10 1.99 Å | 17.2 |